## Calculated bond strengths (isolated molecules, 298.15 K, ±1.9 kJ/mol)

### C#CC1CC1C=CC1CCC1

bond  radicals formed                             bond dissociation enthalpy (kJ/mol)
C-C   [C]#C + [CH]1CC1C=CC1CCC1                   565.0
C-H   [C]#CC1CC1C=CC1CCC1 + [H] (hydrogen atom)   547.5
C-C   C#CC1[CH]C1 + [CH]=CC1CCC1                  471.2
C-H   C#CC1CC1C=[C]C1CCC1 + [H] (hydrogen atom)   455.3
C-H   C#CC1[CH]C1C=CC1CCC1 + [H] (hydrogen atom)  453.5
C-H   C#CC1CC1[C]=CC1CCC1 + [H] (hydrogen atom)   452.2
C-C   [CH]=CC1CC1C#C + [CH]1CCC1                  430.0
C-H   C#CC1CC1C=CC1[CH]CC1 + [H] (hydrogen atom)  420.9
C-H   C#CC1CC1C=CC1C[CH]C1 + [H] (hydrogen atom)  419.7
C-H   C#C[C]1CC1C=CC1CCC1 + [H] (hydrogen atom)   414.0
C-H   C#CC1C[C]1C=CC1CCC1 + [H] (hydrogen atom)   402.3
C-H   C#CC1CC1C=C[C]1CCC1 + [H] (hydrogen atom)   354.2

### NC(=O)CS(=O)(=O)NCCc1ccccc1

bond  radicals formed                                          bond dissociation enthalpy (kJ/mol)
N-H   [NH]C(=O)CS(=O)(=O)NCCc1ccccc1 + [H] (hydrogen atom)     485.5
C-H   NC(=O)CS(=O)(=O)NCCc1cc[c]cc1 + [H] (hydrogen atom)      472.5
C-H   NC(=O)CS(=O)(=O)NCCc1c[c]ccc1 + [H] (hydrogen atom)      471.9
C-H   NC(=O)CS(=O)(=O)NCCc1[c]cccc1 + [H] (hydrogen atom)      469.2
C-C   [CH2]CNS(=O)(=O)CC(N)=O + [c]1ccccc1 (phenyl radical)    440.8
C-N   [NH2] (amino radical) + O=[C]CS(=O)(=O)NCCc1ccccc1       436.7
N-H   NC(=O)CS(=O)(=O)[N]CCc1ccccc1 + [H] (hydrogen atom)      434.5
C-H   NC(=O)[CH]S(=O)(=O)NCCc1ccccc1 + [H] (hydrogen atom)     414.7
C-N   [NH]S(=O)(=O)CC(N)=O + [CH2]Cc1ccccc1                    397.2
C-H   NC(=O)CS(=O)(=O)N[CH]Cc1ccccc1 + [H] (hydrogen atom)     395.1
C-C   N[C]=O + [CH2]S(=O)(=O)NCCc1ccccc1                       381.5
C-H   NC(=O)CS(=O)(=O)NC[CH]c1ccccc1 + [H] (hydrogen atom)     376.0
N-S   NC(=O)C[S](=O)=O + [NH]CCc1ccccc1                        332.1
C-C   [CH2]NS(=O)(=O)CC(N)=O + [CH2]c1ccccc1 (benzyl radical)  320.1
C-S   [CH2]C(N)=O + O=[S](=O)NCCc1ccccc1                       303.3

### CC(C#N)CF

bond  radicals formed                      bond dissociation enthalpy (kJ/mol)
C-C   C[CH]CF + [C]#N                      495.7
C-F   [CH2]C(C)C#N + [F] (fluorine atom)   472.8
C-H   [CH2]C(C#N)CF + [H] (hydrogen atom)  432.4
C-H   CC(C#N)[CH]F + [H] (hydrogen atom)   422.8
C-H   C[C](C#N)CF + [H] (hydrogen atom)    382.8
C-C   [CH3] (methyl radical) + N#C[CH]CF   352.2
C-C   C[CH]C#N + [CH2]F                    344.5

### COc1nc(C=O)cs1

bond  radicals formed                           bond dissociation enthalpy (kJ/mol)
C-H   COc1nc(C=O)[c]s1 + [H] (hydrogen atom)    502.5
C-O   C[O] (methoxy radical) + O=Cc1cs[c]n1     439.6
C-C   COc1n[c]cs1 + [CH]=O (formyl radical)     421.6
C-H   [CH2]Oc1nc(C=O)cs1 + [H] (hydrogen atom)  417.5
C-H   COc1nc([C]=O)cs1 + [H] (hydrogen atom)    385.0
C-O   [CH3] (methyl radical) + [O]c1nc(C=O)cs1  253.0

### CN(C)C=O (N,N-dimethylformamide)

bond  radicals formed                     bond dissociation enthalpy (kJ/mol)
C-H   CN(C)[C]=O + [H] (hydrogen atom)    394.6
C-N   C[N]C + [CH]=O (formyl radical)     392.7
C-H   [CH2]N(C)C=O + [H] (hydrogen atom)  390.8
C-N   [CH3] (methyl radical) + C[N]C=O    386.9

### COC(=O)CCN

bond  radicals formed                        bond dissociation enthalpy (kJ/mol)
N-H   COC(=O)CC[NH] + [H] (hydrogen atom)    422.6
C-O   C[O] (methoxy radical) + NCC[C]=O      421.9
C-H   [CH2]OC(=O)CCN + [H] (hydrogen atom)   416.0
C-H   COC(=O)[CH]CN + [H] (hydrogen atom)    399.4
C-C   CO[C]=O + [CH2]CN                      399.4
C-H   COC(=O)C[CH]N + [H] (hydrogen atom)    385.7
C-O   [CH3] (methyl radical) + NCCC([O])=O   369.4
C-N   [CH2]CC(=O)OC + [NH2] (amino radical)  364.2
C-C   [CH2]C(=O)OC + [CH2]N                  335.6

### C=CCC(=O)OC[SiH3]

bond  radicals formed                              bond dissociation enthalpy (kJ/mol)
C-H   [CH]=CCC(=O)OC[SiH3] + [H] (hydrogen atom)   465.5
C-H   C=[C]CC(=O)OC[SiH3] + [H] (hydrogen atom)    457.0
C-C   [CH]=C (vinyl radical) + [CH2]C(=O)OC[SiH3]  402.0
C-H   C=CCC(=O)O[CH][SiH3] + [H] (hydrogen atom)   391.0
Si-H  C=CCC(=O)OC[SiH2] + [H] (hydrogen atom)      387.8
C-O   C=CC[C]=O + [O]C[SiH3]                       387.0
C-O   C=CCC([O])=O + [CH2][SiH3]                   345.3
C-Si  [CH2]OC(=O)CC=C + [SiH3]                     341.1
C-H   C=C[CH]C(=O)OC[SiH3] + [H] (hydrogen atom)   340.7
C-C   [CH2]C=C (allyl radical) + O=[C]OC[SiH3]     328.2

### Nc1ccncc1S

bond  radicals formed                        bond dissociation enthalpy (kJ/mol)
C-H   Nc1[c]cncc1S + [H] (hydrogen atom)     474.3
C-N   [NH2] (amino radical) + Sc1[c]ccnc1    454.8
C-H   Nc1ccn[c]c1S + [H] (hydrogen atom)     451.7
C-H   Nc1c[c]ncc1S + [H] (hydrogen atom)     450.1
N-H   [NH]c1ccncc1S + [H] (hydrogen atom)    390.1
C-S   Nc1[c]cncc1 + [SH] (sulfanyl radical)  379.1
S-H   Nc1ccncc1[S] + [H] (hydrogen atom)     320.5